## Calculated bond lengths and angles (gas phase, atoms numbered as in the SMILES, hydrogens last)

### CC(C)C(=O)CC(=O)C1CC1

bond: length (Å)
- C1-C2: 1.532
- C2-C3: 1.518
- C2-C4: 1.514
- C4=O5: 1.211
- C4-C6: 1.524
- C6-C7: 1.523
- C7=O8: 1.214
- C7-C9: 1.480
- C9-C10: 1.516
- C10-C11: 1.484
- C11-C9: 1.515

angle: value (degrees)
- C1-C2-C3: 111.7
- C1-C2-C4: 109.4
- C3-C2-C4: 111.5
- C2-C4-O5: 122.7
- C2-C4-C6: 116.9
- O5-C4-C6: 120.4
- C4-C6-C7: 111.3
- C6-C7-O8: 120.8
- C6-C7-C9: 116.7
- O8-C7-C9: 122.4
- C7-C9-C10: 116.4
- C7-C9-C11: 116.4
- C10-C9-C11: 58.6
- C9-C10-C11: 60.7

### CC(=O)[C@]12NCC[C@H]1CC[C@@H](C(F)(F)F)[C@H]2/N=N/c1ccccc1

bond: length (Å)
- C1-C2: 1.509
- C2=O3: 1.212
- C2-C4: 1.527
- C4-N5: 1.468
- N5-C6: 1.482
- C6-C7: 1.540
- C7-C8: 1.532
- C8-C9: 1.526
- C9-C10: 1.524
- C10-C11: 1.526
- C11-C12: 1.512
- C12-F13: 1.340
- C12-F14: 1.338
- C12-F15: 1.341
- C11-C16: 1.532
- C16-N17: 1.461
- N17=N18: 1.245
- N18-C19: 1.429
- C19:C20: 1.396
- C20:C21: 1.386
- C21:C22: 1.395
- C22:C23: 1.389
- C23:C24: 1.391
- C8-C4: 1.542
- C24:C19: 1.390
- C16-C4: 1.561

angle: value (degrees)
- C1-C2-O3: 121.5
- C1-C2-C4: 117.7
- O3-C2-C4: 120.8
- C2-C4-N5: 110.1
- C2-C4-C8: 113.1
- C2-C4-C16: 105.1
- N5-C4-C8: 105.5
- N5-C4-C16: 109.6
- C8-C4-C16: 113.5
- C4-N5-C6: 107.6
- N5-C6-C7: 107.4
- C6-C7-C8: 105.0
- C7-C8-C9: 114.7
- C7-C8-C4: 102.9

### CC(C)[C@H]1CCC[C@H](S)C1

bond: length (Å)
- C1-C2: 1.527
- C2-C3: 1.527
- C2-C4: 1.537
- C4-C5: 1.531
- C5-C6: 1.525
- C6-C7: 1.522
- C7-C8: 1.524
- C8-S9: 1.830
- C8-C10: 1.529
- C10-C4: 1.531

angle: value (degrees)
- C1-C2-C3: 109.0
- C1-C2-C4: 112.0
- C3-C2-C4: 112.0
- C2-C4-C5: 112.2
- C2-C4-C10: 111.2
- C5-C4-C10: 109.3
- C4-C5-C6: 112.4
- C5-C6-C7: 111.2
- C6-C7-C8: 111.7
- C7-C8-S9: 112.7
- C7-C8-C10: 111.1
- S9-C8-C10: 107.9
- C8-C10-C4: 114.0

### CC(C)[C@H]1CCC[C@@H](S)C1

bond: length (Å)
- C1-C2: 1.525
- C2-C3: 1.526
- C2-C4: 1.537
- C4-C5: 1.527
- C5-C6: 1.524
- C6-C7: 1.526
- C7-C8: 1.524
- C8-S9: 1.818
- C8-C10: 1.525
- C10-C4: 1.530

angle: value (degrees)
- C1-C2-C3: 110.0
- C1-C2-C4: 111.7
- C3-C2-C4: 113.6
- C2-C4-C5: 112.6
- C2-C4-C10: 113.6
- C5-C4-C10: 109.7
- C4-C5-C6: 111.2
- C5-C6-C7: 111.0
- C6-C7-C8: 110.8
- C7-C8-S9: 112.2
- C7-C8-C10: 111.3
- S9-C8-C10: 112.0
- C8-C10-C4: 111.4

### CCc1cc(C(=O)OC)on1

bond: length (Å)
- C1-C2: 1.526
- C2-C3: 1.491
- C3:C4: 1.422
- C4:C5: 1.355
- C5-C6: 1.476
- C6=O7: 1.205
- C6-O8: 1.331
- O8-C9: 1.434
- C5:O10: 1.342
- O10:N11: 1.389
- N11:C3: 1.312

angle: value (degrees)
- C1-C2-C3: 111.9
- C2-C3-C4: 128.7
- C2-C3-N11: 120.2
- C4-C3-N11: 111.0
- C3-C4-C5: 103.5
- C4-C5-C6: 129.6
- C4-C5-O10: 110.7
- C6-C5-O10: 119.7
- C5-C6-O7: 122.5
- C5-C6-O8: 112.2
- O7-C6-O8: 125.2
- C6-O8-C9: 114.2
- C5-O10-N11: 108.2
- O10-N11-C3: 106.6

### COc1ccc(CC(=O)/C=C\c2cccs2)cc1

bond: length (Å)
- C1-O2: 1.414
- O2-C3: 1.360
- C3:C4: 1.395
- C4:C5: 1.384
- C5:C6: 1.396
- C6-C7: 1.510
- C7-C8: 1.518
- C8=O9: 1.213
- C8-C10: 1.493
- C10=C11: 1.341
- C11-C12: 1.459
- C12:C13: 1.374
- C13:C14: 1.418
- C14:C15: 1.367
- C15:S16: 1.708
- C6:C17: 1.390
- C17:C18: 1.393
- C18:C3: 1.392
- S16:C12: 1.726

angle: value (degrees)
- C1-O2-C3: 116.7
- O2-C3-C4: 115.8
- O2-C3-C18: 124.4
- C4-C3-C18: 119.8
- C3-C4-C5: 120.0
- C4-C5-C6: 121.1
- C5-C6-C7: 121.6
- C5-C6-C17: 118.3
- C7-C6-C17: 119.9
- C6-C7-C8: 107.4
- C7-C8-O9: 122.0
- C7-C8-C10: 115.0
- O9-C8-C10: 123.0
- C8-C10-C11: 124.9